Conformers, calculated (isolated molecules, atoms numbered as in the SMILES, hydrogens last, ±0.004 eV):

**C[C@H]1N(/C=C\c2ccoc2)CNC[C@]1(O)CN**

conformer: shape | ΔE (eV)
1: C2-N3-C4-C5 156°; C4-C5-C6-C7 -175°; C13-C14-O15-H32 88°; C13-C14-C16-N17 -66°; C14-C16-N17-H35 78° | 0.000
2: C2-N3-C4-C5 -60°; C4-C5-C6-C7 -30°; C13-C14-O15-H32 -85°; C13-C14-C16-N17 69°; C14-C16-N17-H35 155°; hydrogen bond O15-H···N17 2.10 Å | 0.029
3: C2-N3-C4-C5 144°; C4-C5-C6-C7 127°; C13-C14-O15-H32 -83°; C13-C14-C16-N17 67°; C14-C16-N17-H35 153°; hydrogen bond O15-H···N17 2.14 Å | 0.085
4: C2-N3-C4-C5 153°; C4-C5-C6-C7 176°; C13-C14-O15-H32 -64°; C13-C14-C16-N17 65°; C14-C16-N17-H35 -55° | 0.145
5: C2-N3-C4-C5 -26°; C4-C5-C6-C7 -58°; C13-C14-O15-H32 -88°; C13-C14-C16-N17 73°; C14-C16-N17-H35 -86°; hydrogen bond O15-H···N17 2.07 Å | 0.237

**C[C@H]1N(/C=C\c2ccoc2)CNC[C@@]1(O)CN**

1: C2-N3-C4-C5 -59°; C4-C5-C6-C7 -19°; C13-C14-O15-H32 87°; C13-C14-C16-N17 -72°; C14-C16-N17-H35 86°; hydrogen bond O15-H···N17 2.05 Å | 0.000
2: C2-N3-C4-C5 -170°; C4-C5-C6-C7 23°; C13-C14-O15-H32 -85°; C13-C14-C16-N17 -64°; C14-C16-N17-H35 -179° | 0.020
3: C2-N3-C4-C5 -164°; C4-C5-C6-C7 -174°; C13-C14-O15-H32 -85°; C13-C14-C16-N17 -64°; C14-C16-N17-H35 -178° | 0.036
4: C2-N3-C4-C5 -56°; C4-C5-C6-C7 -22°; C13-C14-O15-H32 61°; C13-C14-C16-N17 -179°; C14-C16-N17-H35 44° | 0.117
5: C2-N3-C4-C5 -134°; C4-C5-C6-C7 -129°; C13-C14-O15-H32 142°; C13-C14-C16-N17 -151°; C14-C16-N17-H35 149°; hydrogen bond O15-H···N17 1.97 Å | 0.151

**CC(=O)Nc1c(C(=O)O)ccc2c1[C@H](C#N)C[C@H]2N**

1: C1-C2-N4-C5 177°; C2-N4-C5-C6 137°; C5-C6-C7-O8 12°; C6-C7-O9-H24 -179°; C17-C18-N19-H31 62°; hydrogen bond N4-H···O8 1.92 Å | 0.000
2: C1-C2-N4-C5 -170°; C2-N4-C5-C6 129°; C5-C6-C7-O8 13°; C6-C7-O9-H24 -178°; C17-C18-N19-H31 50°; hydrogen bond N4-H···O8 1.92 Å | 0.031
3: C1-C2-N4-C5 -170°; C2-N4-C5-C6 130°; C5-C6-C7-O8 12°; C6-C7-O9-H24 -178°; C17-C18-N19-H31 -171°; hydrogen bond N4-H···O8 1.91 Å | 0.055
4: C1-C2-N4-C5 177°; C2-N4-C5-C6 132°; C5-C6-C7-O8 -162°; C6-C7-O9-H24 179°; C17-C18-N19-H31 61° | 0.138

**CC(=O)Oc1nnn(CNO)n1**

1: C1-C2-O4-C5 177°; C2-O4-C5-N6 -88°; N7-N8-C9-N10 -118°; N8-C9-N10-O11 57°; C9-N10-O11-H19 123° | 0.000
2: C1-C2-O4-C5 179°; C2-O4-C5-N6 -92°; N7-N8-C9-N10 -121°; N8-C9-N10-O11 -89°; C9-N10-O11-H19 97° | 0.096
3: C1-C2-O4-C5 4°; C2-O4-C5-N6 75°; N7-N8-C9-N10 -118°; N8-C9-N10-O11 55°; C9-N10-O11-H19 123° | 0.127
4: C1-C2-O4-C5 -9°; C2-O4-C5-N6 -62°; N7-N8-C9-N10 -114°; N8-C9-N10-O11 56°; C9-N10-O11-H19 122° | 0.147
5: C1-C2-O4-C5 -2°; C2-O4-C5-N6 -83°; N7-N8-C9-N10 66°; N8-C9-N10-O11 56°; C9-N10-O11-H19 123° | 0.160

**CCO[C@]1(CC(=O)c2cc3scnc3cn2)CNOC1**

1: C1-C2-O3-C4 161°; C2-O3-C4-C5 -67°; O3-C4-C5-C6 -38°; C4-C5-C6-O7 99°; C5-C6-C8-C9 168° | 0.000
2: C1-C2-O3-C4 -173°; C2-O3-C4-C5 -57°; O3-C4-C5-C6 -50°; C4-C5-C6-O7 94°; C5-C6-C8-C9 166° | 0.005
3: C1-C2-O3-C4 170°; C2-O3-C4-C5 48°; O3-C4-C5-C6 54°; C4-C5-C6-O7 36°; C5-C6-C8-C9 -177° | 0.012
4: C1-C2-O3-C4 -172°; C2-O3-C4-C5 -59°; O3-C4-C5-C6 82°; C4-C5-C6-O7 14°; C5-C6-C8-C9 180° | 0.030
5: C1-C2-O3-C4 172°; C2-O3-C4-C5 165°; O3-C4-C5-C6 -68°; C4-C5-C6-O7 -10°; C5-C6-C8-C9 -177° | 0.069

**SCC1CC1**

1: H6-S1-C2-C3 56°; S1-C2-C3-C4 -85° | 0.000
2: H6-S1-C2-C3 62°; S1-C2-C3-C4 81° | 0.027
3: H6-S1-C2-C3 -173°; S1-C2-C3-C4 -80° | 0.034
4: H6-S1-C2-C3 -76°; S1-C2-C3-C4 -37° | 0.045
5: H6-S1-C2-C3 -179°; S1-C2-C3-C4 37° | 0.108